# Deprotonation enthalpies, computed (gas phase, 298.15 K, machine-learned potential, ±2 kJ/mol)

## CN(C)c1cccc(CCS(C)(=O)=O)c1

ion formed,atom,deprotonation enthalpy (kJ/mol)
CN(C)c1cccc(C[CH-]S(C)(=O)=O)c1,C,1535.8
[CH2-]S(=O)(=O)CCc1cccc(N(C)C)c1,C,1536.0

## CS(=O)(=O)c1ccc(C2CC2)cc1

ion formed,atom,deprotonation enthalpy (kJ/mol)
[CH2-]S(=O)(=O)c1ccc(C2CC2)cc1,C,1526.0

## C[Si](C)(C)N1CC1c1ccc(N)cc1

ion formed,atom,deprotonation enthalpy (kJ/mol)
C[Si](C)(C)N1CC1c1ccc([NH-])cc1,N,1519.8